## Conformers (calculated, isolated molecules, atoms numbered as in the SMILES, hydrogens last, ±0.4 kJ/mol)

### CN(/C=C/c1ccc(Cl)cc1)C[Si](C)(C)C

conformer	shape	ΔE (kJ/mol)
1	C1-N2-C3-C4 4°; C3-C4-C5-C6 168°; C1-N2-C12-Si13 76°; N2-C12-Si13-C14 179°	0.0
2	C1-N2-C3-C4 -159°; C3-C4-C5-C6 12°; C1-N2-C12-Si13 -114°; N2-C12-Si13-C14 60°	0.1
3	C1-N2-C3-C4 164°; C3-C4-C5-C6 13°; C1-N2-C12-Si13 108°; N2-C12-Si13-C14 -58°	0.3
4	C1-N2-C3-C4 6°; C3-C4-C5-C6 -174°; C1-N2-C12-Si13 77°; N2-C12-Si13-C14 177°	0.6

### CN(/C=C\c1ccc(Cl)cc1)C[Si](C)(C)C

conformer	shape	ΔE (kJ/mol)
1	C1-N2-C3-C4 62°; C3-C4-C5-C6 19°; C1-N2-C12-Si13 -158°; N2-C12-Si13-C14 174°	0.0
2	C1-N2-C3-C4 27°; C3-C4-C5-C6 -150°; C1-N2-C12-Si13 -95°; N2-C12-Si13-C14 59°	0.9
3	C1-N2-C3-C4 176°; C3-C4-C5-C6 -28°; C1-N2-C12-Si13 -69°; N2-C12-Si13-C14 -152°	1.0
4	C1-N2-C3-C4 -177°; C3-C4-C5-C6 -152°; C1-N2-C12-Si13 -64°; N2-C12-Si13-C14 -156°	4.2
5	C1-N2-C3-C4 178°; C3-C4-C5-C6 151°; C1-N2-C12-Si13 64°; N2-C12-Si13-C14 159°	4.3